Distorted molecules: computed positions (Å) and forces (eV/Å, ±0.009); atoms in the order of the SMILES, hydrogens last

C=C(C)[C@@H](O)[C@@H](O)C[Si](C)(C)C

Energy above the relaxed shape: 0.967 eV

{"atoms": ["C", "C", "C", "C", "O", "C", "O", "C", "Si", "C", "C", "C", "H", "H", "H", "H", "H", "H", "H", "H", "H", "H", "H", "H", "H", "H", "H", "H", "H", "H", "H", "H"],
 "positions": [[-1.013, -2.927, -1.866], [-0.542, -1.692, -2.064], [-1.342, -0.638, -2.773], [0.845, -1.35, -1.583], [1.684, -0.94, -2.668], [0.938, -0.206, -0.572], [0.628, 1.038, -1.184], [0.035, -0.394, 0.631], [0.039, 1.051, 1.843], [-1.071, 2.423, 1.24], [1.786, 1.674, 2.059], [-0.606, 0.409, 3.479], [-0.425, -3.677, -1.353], [-2.0, -3.212, -2.204], [-2.262, -1.062, -3.171], [-1.585, 0.181, -2.099], [-0.772, -0.206, -3.595], [1.269, -2.237, -1.101], [1.617, -1.599, -3.362], [1.983, -0.187, -0.238], [1.121, 1.062, -2.01], [0.447, -1.565, 1.325], [-0.992, -0.578, 0.299], [-2.09, 2.064, 1.086], [-1.112, 3.239, 1.965], [-0.706, 2.816, 0.292], [2.174, 2.065, 1.119], [1.824, 2.477, 2.798], [2.454, 0.88, 2.399], [-0.66, 1.208, 4.22], [0.042, -0.373, 3.879], [-1.607, -0.011, 3.37]],
 "forces": [[0.0, 0.021, -0.007], [-0.008, -0.005, 0.0], [-0.022, -0.035, -0.01], [0.018, -0.044, 0.009], [-0.002, 0.015, -0.017], [0.214, -0.34, 0.076], [-0.103, 0.015, 0.116], [1.012, -2.778, 1.743], [0.098, -0.172, 0.233], [0.007, -0.02, -0.058], [0.001, -0.004, -0.011], [0.011, 0.015, 0.007], [-0.003, 0.003, 0.002], [0.008, -0.004, 0.002], [0.017, 0.008, 0.011], [-0.005, 0.013, 0.001], [0.003, 0.007, -0.003], [-0.01, 0.025, -0.007], [0.002, 0.007, 0.002], [-0.016, 0.008, -0.009], [0.007, -0.029, -0.009], [-1.262, 3.545, -2.159], [0.071, -0.271, 0.109], [-0.018, 0.0, 0.005], [0.013, -0.022, 0.002], [-0.006, 0.009, -0.001], [0.011, 0.008, -0.008], [-0.006, 0.001, -0.003], [-0.011, 0.002, -0.004], [-0.012, 0.016, 0.009], [-0.003, 0.008, -0.022], [-0.009, -0.003, -0.003]]}

C#CC/C=C/C=C/C=C\CC#N

Energy above the relaxed shape: 1.304 eV

{"atoms": ["C", "C", "C", "C", "C", "C", "C", "C", "C", "C", "C", "N", "H", "H", "H", "H", "H", "H", "H", "H", "H", "H", "H"],
 "positions": [[-0.948, 1.516, -4.3], [-1.173, 2.197, -3.246], [-1.617, 3.135, -2.121], [-1.305, 2.519, -0.831], [-0.735, 1.309, -0.62], [-0.464, 0.763, 0.698], [0.18, -0.455, 0.969], [0.376, -0.969, 2.203], [1.001, -2.128, 2.58], [1.437, -3.18, 1.584], [2.805, -3.533, 1.787], [3.964, -3.871, 1.935], [-0.671, 0.86, -5.107], [-1.049, 4.02, -2.255], [-2.713, 3.333, -2.214], [-1.566, 3.078, -0.001], [-0.433, 0.691, -1.414], [-0.773, 1.4, 1.56], [0.411, -1.066, 0.035], [0.031, -0.205, 3.034], [1.183, -2.333, 3.599], [1.281, -2.856, 0.551], [0.777, -4.068, 1.563]],
 "forces": [[-0.757, 2.596, 4.358], [0.029, -1.767, -3.969], [-0.261, -2.181, -2.108], [0.742, -1.865, 0.038], [-0.177, 0.582, 1.132], [0.574, -0.607, 1.251], [-1.8, 1.9, -5.707], [0.536, 0.156, 5.296], [-0.954, 0.827, -1.585], [-1.623, 0.269, -0.565], [6.405, -2.265, 0.592], [-5.38, 1.66, -0.611], [-0.121, 0.321, 0.346], [0.237, 1.152, -0.044], [0.89, 0.004, -0.04], [-0.493, 1.07, 1.664], [0.232, -0.564, -1.211], [0.272, -0.599, -0.576], [-0.084, 0.802, 1.304], [0.833, -1.835, -1.321], [0.042, -0.194, 0.923], [0.409, 0.408, 0.125], [0.448, 0.13, 0.708]]}